## Bond lengths and angles (computed, isolated molecules, atoms numbered as in the SMILES, hydrogens last)

### CC(=O)Nc1nscc1[C@H](C)[C@H]1S[C@H](C(N)=O)N[C@]1(Br)C(=O)O

bond	length (Å)
C1-C2	1.501
C2=O3	1.220
C2-N4	1.368
N4-C5	1.413
C5:N6	1.317
N6:S7	1.639
S7:C8	1.696
C8:C9	1.372
C9-C10	1.508
C10-C11	1.530
C10-C12	1.543
C12-S13	1.815
S13-C14	1.865
C14-C15	1.521
C15-N16	1.352
C15=O17	1.214
C14-N18	1.436
N18-C19	1.430
C19-Br20	1.951
C19-C21	1.525
C21=O22	1.200
C21-O23	1.335
C9:C5	1.423
C19-C12	1.555

angle	value (degrees)
C1-C2-O3	122.6
C1-C2-N4	115.7
O3-C2-N4	121.6
C2-N4-C5	121.2
N4-C5-N6	118.6
N4-C5-C9	123.8
N6-C5-C9	117.6
C5-N6-S7	108.6
N6-S7-C8	95.6
S7-C8-C9	109.8
C8-C9-C10	125.7
C8-C9-C5	108.4
C10-C9-C5	125.8
C9-C10-C11	109.5

### CC(=O)Nc1nscc1[C@H](C)[C@@H]1S[C@H](C(N)=O)N[C@@]1(Br)C(=O)O

bond	length (Å)
C1-C2	1.505
C2=O3	1.215
C2-N4	1.374
N4-C5	1.403
C5:N6	1.315
N6:S7	1.642
S7:C8	1.698
C8:C9	1.370
C9-C10	1.502
C10-C11	1.530
C10-C12	1.536
C12-S13	1.827
S13-C14	1.819
C14-C15	1.538
C15-N16	1.350
C15=O17	1.216
C14-N18	1.454
N18-C19	1.405
C19-Br20	2.042
C19-C21	1.518
C21=O22	1.201
C21-O23	1.339
C9:C5	1.426
C19-C12	1.529

angle	value (degrees)
C1-C2-O3	123.0
C1-C2-N4	114.4
O3-C2-N4	122.5
C2-N4-C5	123.6
N4-C5-N6	118.0
N4-C5-C9	124.4
N6-C5-C9	117.5
C5-N6-S7	108.7
N6-S7-C8	95.4
S7-C8-C9	109.9
C8-C9-C10	126.8
C8-C9-C5	108.4
C10-C9-C5	124.8
C9-C10-C11	110.3

### CC(=O)Nc1nscc1NC(=O)c1ccc2ccccc2c1

bond	length (Å)
C1-C2	1.506
C2=O3	1.223
C2-N4	1.361
N4-C5	1.410
C5:N6	1.315
N6:S7	1.638
S7:C8	1.695
C8:C9	1.375
C9-N10	1.389
N10-C11	1.365
C11=O12	1.221
C11-C13	1.496
C13:C14	1.417
C14:C15	1.368
C15:C16	1.418
C16:C17	1.416
C17:C18	1.371
C18:C19	1.413
C19:C20	1.371
C20:C21	1.417
C21:C22	1.416
C9:C5	1.431
C22:C13	1.376
C21:C16	1.418

angle	value (degrees)
C1-C2-O3	121.2
C1-C2-N4	114.8
O3-C2-N4	124.0
C2-N4-C5	130.0
N4-C5-N6	114.6
N4-C5-C9	128.8
N6-C5-C9	116.5
C5-N6-S7	109.4
N6-S7-C8	95.6
S7-C8-C9	109.4
C8-C9-N10	127.4
C8-C9-C5	109.0
N10-C9-C5	123.6
C9-N10-C11	124.4

### CC(=O)Nc1occ2ccc(C(F)(F)F)cc12

bond	length (Å)
C1-C2	1.505
C2=O3	1.210
C2-N4	1.386
N4-C5	1.382
C5:O6	1.363
O6:C7	1.353
C7:C8	1.369
C8:C9	1.428
C9:C10	1.359
C10:C11	1.441
C11-C12	1.498
C12-F13	1.333
C12-F14	1.341
C12-F15	1.341
C11:C16	1.359
C16:C17	1.424
C17:C5	1.370
C17:C8	1.439

angle	value (degrees)
C1-C2-O3	124.0
C1-C2-N4	115.7
O3-C2-N4	120.3
C2-N4-C5	124.7
N4-C5-O6	118.1
N4-C5-C17	132.6
O6-C5-C17	109.2
C5-O6-C7	108.4
O6-C7-C8	110.0
C7-C8-C9	134.3
C7-C8-C17	105.9
C9-C8-C17	119.8
C8-C9-C10	118.2
C9-C10-C11	121.4

### CC(=O)Nc1sc(S[C@H](Cl)B(O)O)nc1F

bond	length (Å)
C1-C2	1.503
C2=O3	1.216
C2-N4	1.369
N4-C5	1.388
C5:S6	1.728
S6:C7	1.729
C7-S8	1.743
S8-C9	1.835
C9-Cl10	1.776
C9-B11	1.598
B11-O12	1.354
B11-O13	1.351
C7:N14	1.313
N14:C15	1.351
C15-F16	1.331
C15:C5	1.358

angle	value (degrees)
C1-C2-O3	123.7
C1-C2-N4	115.6
O3-C2-N4	120.8
C2-N4-C5	122.7
N4-C5-S6	125.3
N4-C5-C15	126.0
S6-C5-C15	108.7
C5-S6-C7	88.7
S6-C7-S8	119.1
S6-C7-N14	115.5
S8-C7-N14	125.4
C7-S8-C9	99.7
S8-C9-Cl10	106.8
S8-C9-B11	110.6

### CC(=O)Nc1scc2c1[C@H](P(C)C)[C@H](OC(F)(F)F)O2

bond	length (Å)
C1-C2	1.505
C2=O3	1.216
C2-N4	1.367
N4-C5	1.391
C5:S6	1.735
S6:C7	1.736
C7:C8	1.353
C8:C9	1.407
C9-C10	1.499
C10-P11	1.854
P11-C12	1.831
P11-C13	1.831
C10-C14	1.549
C14-O15	1.429
O15-C16	1.345
C16-F17	1.341
C16-F18	1.327
C16-F19	1.322
C14-O20	1.413
C9:C5	1.363
O20-C8	1.376

angle	value (degrees)
C1-C2-O3	123.1
C1-C2-N4	115.4
O3-C2-N4	121.5
C2-N4-C5	124.2
N4-C5-S6	123.6
N4-C5-C9	125.6
S6-C5-C9	110.8
C5-S6-C7	92.3
S6-C7-C8	109.2
C7-C8-C9	115.6
C7-C8-O20	132.6
C9-C8-O20	111.8
C8-C9-C10	108.3
C8-C9-C5	112.1